Bond dissociation enthalpies of COC1(S)Cc2cc(C)[nH]c2C1 (calculated, isolated molecules, 298.15 K, ±0.5 kcal/mol)

{"bond": "C-H", "radicals_formed": "COC1(S)Cc2[c]c(C)[nH]c2C1 + [H]", "bond_dissociation_enthalpy_kcal_per_mol": 119.0}
{"bond": "C-C", "radicals_formed": "COC1(S)Cc2c[c][nH]c2C1 + [CH3]", "bond_dissociation_enthalpy_kcal_per_mol": 110.7}
{"bond": "C-H", "radicals_formed": "[CH2]OC1(S)Cc2cc(C)[nH]c2C1 + [H]", "bond_dissociation_enthalpy_kcal_per_mol": 96.7}
{"bond": "C-H", "radicals_formed": "COC1(S)[CH]c2cc(C)[nH]c2C1 + [H]", "bond_dissociation_enthalpy_kcal_per_mol": 87.6}
{"bond": "S-H", "radicals_formed": "COC1([S])Cc2cc(C)[nH]c2C1 + [H]", "bond_dissociation_enthalpy_kcal_per_mol": 87.4}
{"bond": "N-H", "radicals_formed": "COC1(S)CC2=C(C1)[N]C(C)=C2 + [H]", "bond_dissociation_enthalpy_kcal_per_mol": 86.1}
{"bond": "C-H", "radicals_formed": "[CH2]c1cc2c([nH]1)CC(S)(OC)C2 + [H]", "bond_dissociation_enthalpy_kcal_per_mol": 85.7}
{"bond": "C-H", "radicals_formed": "COC1(S)[CH]c2[nH]c(C)cc2C1 + [H]", "bond_dissociation_enthalpy_kcal_per_mol": 83.6}
{"bond": "C-O", "radicals_formed": "C[O] + Cc1cc2c([nH]1)C[C](S)C2", "bond_dissociation_enthalpy_kcal_per_mol": 80.6}
{"bond": "C-O", "radicals_formed": "[CH3] + Cc1cc2c([nH]1)CC([O])(S)C2", "bond_dissociation_enthalpy_kcal_per_mol": 80.0}
{"bond": "C-S", "radicals_formed": "CO[C]1Cc2cc(C)[nH]c2C1 + [SH]", "bond_dissociation_enthalpy_kcal_per_mol": 70.9}